Deprotonation enthalpies of CC(C)CN(C)C(=O)CF, computed (gas phase, 298.15 K, machine-learned potential, ±0.02 eV)

{"ion_formed": "CC(C)CN(C)C(=O)[CH-]F", "atom": "C", "deprotonation_enthalpy_ev": 16.229}